**Reaction energies, computed (isolated molecules, 298.15 K, ±2 to 5 kJ/mol)**

reaction: type; reaction enthalpy (kJ/mol); ΔG (kJ/mol)
C#CCC1CN1C#C + ClCl = C#CCC1(Cl)CN1C#C + Cl: chlorination of a saturated carbon; -119.4; -116.5
C#CCC1CN1C#C + [H][H] = C#CCC1CN1C=C: hydrogenation of the C#C bond to C=C; -190.8; -154.2
C#CCC1CN1C#C + C = C#CC + C#CN1CC1C: exchange of groups with methane; 3.9; -0.5
C#CCC1CN1C#C + C = C#C + C#CN1CC1CC: exchange of groups with methane; 20.4; 20.7
CC(C)c1cc(C(=O)O)nc(O)n1 + CN = CNC(=O)c1cc(C(C)C)nc(O)n1 + O: condensation of the acid with methylamine; -43.7; -41.9
CC(C)c1cc(C(=O)O)nc(O)n1 + ClCl = CC(CCl)c1cc(C(=O)O)nc(O)n1 + Cl: chlorination of a saturated carbon; -118.0; -114.6
CC(C)c1cc(C(=O)O)nc(O)n1 = CC(C)c1ccnc(O)n1 + O=C=O: loss of carbon dioxide; -18.1; -64.2
CC(C)(C)NC(OC(F)CCO)n1nnc(C(=O)O)n1 + C = CC(C)(C)NC(OCF)n1nnc(C(=O)O)n1 + CCCO: exchange of groups with methane; 44.0; 29.5
CC(C)(C)NC(OC(F)CCO)n1nnc(C(=O)O)n1 + CN = CNC(=O)c1nnn(C(NC(C)(C)C)OC(F)CCO)n1 + O: condensation of the acid with methylamine; -40.5; -41.4
CC(C)(C)NC(OC(F)CCO)n1nnc(C(=O)O)n1 = C=CC(F)OC(NC(C)(C)C)n1nnc(C(=O)O)n1 + O: loss of water; 53.2; 3.4
CC(C)(C)NC(OC(F)CCO)n1nnc(C(=O)O)n1 = CC(C)(C)NC(OC(F)CC=O)n1nnc(C(=O)O)n1 + [H][H]: loss of hydrogen from the alcohol; 89.8; 49.3